**Conformers, calculated (isolated molecules, atoms numbered as in the SMILES, hydrogens last, from a machine-learned potential, ±0.4 kJ/mol)**

CS[C@@H](C=O)NC(=O)c1ccccc1

conformer  shape                                                                                   energy above the lowest (kJ/mol)
1          C1-S2-C3-C4 -67°; S2-C3-C4-O5 111°; S2-C3-N6-C7 90°; C3-N6-C7-O8 -3°; N6-C7-C9-C10 18°  0.00
2          C1-S2-C3-C4 -67°; S2-C3-C4-O5 107°; S2-C3-N6-C7 83°; C3-N6-C7-O8 0°; N6-C7-C9-C10 159°  0.69

S=C(Cc1ccncc1)OCc1ccc(Cl)cc1

conformer  shape                                                                                              energy above the lowest (kJ/mol)
1          S1-C2-C3-C4 107°; C2-C3-C4-C5 105°; S1-C2-O10-C11 -13°; C2-O10-C11-C12 -74°; O10-C11-C12-C13 132°  0.00
2          S1-C2-C3-C4 108°; C2-C3-C4-C5 106°; S1-C2-O10-C11 -11°; C2-O10-C11-C12 -74°; O10-C11-C12-C13 138°  0.01
3          S1-C2-C3-C4 111°; C2-C3-C4-C5 88°; S1-C2-O10-C11 -4°; C2-O10-C11-C12 -171°; O10-C11-C12-C13 -112°  4.13
4          S1-C2-C3-C4 -113°; C2-C3-C4-C5 -93°; S1-C2-O10-C11 5°; C2-O10-C11-C12 166°; O10-C11-C12-C13 -57°   4.25
5          S1-C2-C3-C4 104°; C2-C3-C4-C5 -93°; S1-C2-O10-C11 -3°; C2-O10-C11-C12 -175°; O10-C11-C12-C13 81°   4.37